Isomers (computed, isolated molecules, 298.15 K):

**C7H11NO3 (±0.9 kJ/mol)**

isomer: enthalpy above the lowest of these (kJ/mol)
O=[N+]([O-])[C@@H]1CCC=C[C@H]1CO: 0.0
O=[N+]([O-])[C@@H]1CCC=C[C@@H]1CO: 3.0

**C13H16F3N3O2S2 (±1.4 kJ/mol)**

FC(F)(F)[C@@]12CC[C@@H]3NCC[C@H]3[C@@H]1S[C@H](COc1cnon1)S2: 0.0
FC(F)(F)[C@@]12CC[C@@H]3NCC[C@@H]3[C@@H]1S[C@H](COc1cnon1)S2: 7.1
FC(F)(F)[C@@]12CC[C@H]3NCC[C@@H]3[C@@H]1S[C@H](COc1cnon1)S2: 10.7
FC(F)(F)[C@@]12CC[C@@H]3NCC[C@@H]3[C@H]1S[C@@H](COc1cnon1)S2: 11.3

**C15H16O (±1.1 kJ/mol)**

C=CO[C@@H](C#CC)/C=C/c1ccc(C)cc1: 0.0
C=CO[C@@H](C#CC)/C=C\c1ccc(C)cc1: 4.3

**C9H10ClNO2 (±2 kJ/mol)**

O=C(NCCO)c1cccc(Cl)c1: 0.0
O=C(NCCl)c1cccc(CO)c1: 5.8
COc1cccc(C(=O)NCCl)c1: 28.8
COCNC(=O)c1cccc(Cl)c1: 35.1